## Geometry and vibrations (computed, gas phase, Å, at the energy minimum)

### CO[C@@H]1S[C@@H]2CC[C@H](C=O)NC[C@@H]2[C@@H]1S(N)(=O)=O, C10H18N2O4S2

36
C10H18N2O4S2
C 0.29 2.56 -0.88
O 0.22 -4.18 0.47
H -0.63 -2.45 2.29
O -1.91 2.86 1.81
C 0.22 -1.85 -0.60
H -1.89 -0.37 0.53
C 2.38 -1.01 2.25
H 0.66 3.56 -1.09
H 2.06 -0.80 3.27
H -2.77 1.48 -0.12
H 2.96 -0.17 1.87
H -0.45 0.56 0.81
C -0.48 -0.56 -1.06
N -1.32 -2.48 1.55
H 2.21 -2.34 0.11
O 1.21 -1.20 1.48
S -0.73 -3.15 0.18
H -1.25 -0.81 -1.78
H 0.89 2.18 -0.05
C -1.18 2.66 -0.47
C 0.50 1.66 -2.10
H -2.18 -2.96 1.82
H -0.33 1.78 -2.79
C -1.28 3.31 0.89
N -1.87 1.39 -0.56
H 0.52 -2.39 -1.51
C -1.16 0.26 0.04
H 0.82 -0.34 -2.74
S 2.19 -0.12 -0.81
H 1.40 1.98 -2.62
H -0.72 4.26 1.01
O -1.87 -3.42 -0.64
C 0.66 0.17 -1.79
H -1.67 3.36 -1.16
C 1.50 -1.51 0.14
H 3.00 -1.91 2.24

Harmonic vibrations (cm^-1): 44, 46, 69, 72, 119, 122, 136, 155, 167, 179, 207, 226, 240, 245, 278, 285, 300, 312, 333, 338, 391, 418, 430, 483, 502, 518, 552, 566, 590, 660, 690, 712, 726, 741, 754, 795, 821, 864, 897, 910, 936, 964, 972, 983, 1003, 1044, 1063, 1078, 1103, 1111, 1121, 1137, 1175, 1181, 1184, 1193, 1217, 1226, 1233, 1258, 1267, 1281, 1293, 1309, 1318, 1325, 1357, 1362, 1385, 1388, 1391, 1397, 1406, 1412, 1428, 1478, 1480, 1490, 1500, 1514, 1516, 1518, 1568, 1779, 2907, 2986, 3013, 3034, 3040, 3041, 3048, 3053, 3065, 3074, 3082, 3083, 3088, 3149, 3152, 3520, 3549, 3640
Zero-point energy: 776 kJ/mol
Entropy at 298.15 K (vibrations below 60 cm^-1 counted as 60): 571.4 J/(mol K)
Rotational constants (GHz): 0.514, 0.267, 0.241

### CO[C@@H]1S[C@@H]2CC[C@H](C=O)NC[C@H]2[C@@H]1S(N)(=O)=O, C10H18N2O4S2

36
C10H18N2O4S2
H 3.01 -0.87 -3.64
C 2.33 -0.57 -0.47
H 2.74 -2.20 -2.49
H -3.47 -1.74 0.17
S 1.43 -2.09 -0.02
H 3.37 -0.66 -0.14
C 1.59 0.53 0.28
O -4.66 1.03 1.80
O 2.29 -0.28 -1.84
H -0.55 1.28 1.86
C -4.06 0.00 1.98
N -2.22 0.84 0.62
C -0.08 -1.20 0.54
H -0.70 2.22 0.38
N 1.45 2.42 -1.62
H 1.93 1.94 -2.37
O 1.62 3.12 0.72
C 3.09 -1.17 -2.60
C -1.34 -1.87 -0.02
C -2.60 -1.62 0.82
C -0.83 1.22 0.80
H 1.33 3.41 -1.77
H -4.51 -0.84 2.53
H -1.49 -1.51 -1.03
H -0.07 -1.25 1.63
O 3.60 2.04 -0.30
H -2.84 1.63 0.78
H 1.85 0.47 1.34
H -2.68 -2.38 1.60
H 4.14 -1.11 -2.28
C -2.65 -0.24 1.49
C 0.10 0.25 0.09
H -2.03 -0.28 2.40
S 2.18 2.15 -0.17
H -1.18 -2.95 -0.09
H -0.12 0.30 -0.98

Harmonic vibrations (cm^-1): 44, 56, 74, 84, 101, 119, 147, 156, 158, 195, 200, 214, 236, 252, 268, 276, 310, 316, 333, 381, 394, 420, 450, 455, 484, 504, 526, 557, 570, 667, 705, 713, 747, 765, 781, 792, 827, 859, 901, 906, 947, 960, 969, 1045, 1048, 1064, 1089, 1096, 1109, 1113, 1132, 1150, 1162, 1174, 1184, 1199, 1212, 1221, 1234, 1239, 1263, 1268, 1292, 1298, 1322, 1340, 1358, 1364, 1376, 1380, 1386, 1396, 1397, 1406, 1429, 1478, 1484, 1492, 1499, 1500, 1512, 1517, 1566, 1780, 2912, 2942, 2945, 3015, 3028, 3029, 3052, 3053, 3072, 3074, 3078, 3084, 3102, 3122, 3151, 3519, 3524, 3639
Zero-point energy: 776 kJ/mol
Entropy at 298.15 K (vibrations below 60 cm^-1 counted as 60): 571.5 J/(mol K)
Rotational constants (GHz): 0.555, 0.242, 0.185

### CO[C@@H]1S[C@@H]2CCN[C@@H]2c2n[nH]nc21, C8H12N4OS

26
C8H12N4OS
H 1.64 -3.03 0.18
H -0.22 -2.71 -1.28
H 3.10 -0.99 -0.15
S -1.15 0.57 -1.71
N 0.34 2.27 1.55
N 1.65 2.20 1.68
C 1.31 0.94 0.06
C 1.55 -0.01 -1.08
H -3.50 -0.18 -0.35
C 0.10 1.47 0.52
H 2.08 0.50 -1.88
C 0.22 -0.61 -1.57
N 2.29 1.43 0.81
H 2.14 2.72 2.39
C -1.27 1.20 -0.01
N 2.27 -1.22 -0.69
C 1.31 -2.00 0.11
H -3.72 -0.43 1.40
H -3.79 1.21 0.71
O -1.92 0.34 0.89
C -3.31 0.24 0.64
H 1.19 -1.60 1.12
H 0.37 -0.93 -2.60
C -0.01 -1.84 -0.66
H -1.83 2.14 -0.10
H -0.84 -1.68 0.01

Harmonic vibrations (cm^-1): 32, 95, 111, 125, 140, 191, 237, 272, 280, 314, 362, 384, 416, 482, 496, 542, 574, 633, 710, 726, 757, 771, 836, 860, 876, 891, 949, 969, 981, 1006, 1020, 1070, 1118, 1129, 1133, 1178, 1183, 1191, 1206, 1217, 1221, 1225, 1264, 1283, 1288, 1306, 1320, 1335, 1355, 1370, 1392, 1443, 1465, 1473, 1496, 1501, 1520, 1532, 1548, 1557, 2995, 3011, 3022, 3074, 3080, 3080, 3094, 3104, 3147, 3152, 3527, 3679
Zero-point energy: 558 kJ/mol
Entropy at 298.15 K (vibrations below 60 cm^-1 counted as 60): 451.7 J/(mol K)
Rotational constants (GHz): 0.805, 0.692, 0.480